Enthalpies of isomers (calculated, isolated molecules, 298.15 K)

C8H10O3S (±0.02 eV)

| isomer | ΔH relative to the lowest isomer listed (eV) |
| --- | --- |
| CC(=O)OCSCc1ccco1 | 0.000 |
| CS(=O)(=O)COc1ccccc1 | 0.349 |
| C#C[C@H]1CC[C@H](S(C)(=O)=O)C1=O | 1.559 |

C6H14FN3O2 (±0.01 eV)

| isomer | ΔH relative to the lowest isomer listed (eV) |
| --- | --- |
| CC[C@]1(NO)NNC[C@@]1(F)OC | 0.000 |
| CC[C@]1(NO)NNC[C@]1(F)OC | 0.053 |

C6H11B (±0.014 eV)

| isomer | ΔH relative to the lowest isomer listed (eV) |
| --- | --- |
| C#CBCC(C)C | 0.000 |
| C=CBCC1CC1 | 0.157 |

C11H12O3 (±0.01 eV)

| isomer | ΔH relative to the lowest isomer listed (eV) |
| --- | --- |
| O=C1OC[C@H](C2CC2)[C@H]1c1ccco1 | 0.000 |
| O=C1OC[C@H](C2CC2)[C@@H]1c1ccco1 | 0.006 |